**Bonds broken and formed, calculated (gas phase, 298.15 K, bond dissociation enthalpies in kcal/mol, ±0.6 kcal/mol)**

CC(C)c1cc([N+](=O)[O-])[nH]n1 + Cl -> O=[N+]([O-])c1cc(Cl)n[nH]1 + CCC
Broken: C-C in CC(C)c1cc([N+](=O)[O-])[nH]n1 108.7, Cl-H in Cl 103.0
Formed: C-Cl in O=[N+]([O-])c1cc(Cl)n[nH]1 99.3, C-H in CCC 98.4
ΔH = 211.7 - 197.7 = 14.0 kcal/mol

CCc1cc(-c2cccs2)[nH]n1 + F -> CCF + c1csc(-c2ccn[nH]2)c1
Broken: C-C in CCc1cc(-c2cccs2)[nH]n1 108.3, F-H in F 136.3
Formed: C-F in CCF 113.1, C-H in c1csc(-c2ccn[nH]2)c1 117.2
ΔH = 244.6 - 230.3 = 14.3 kcal/mol